# Computed enthalpies of isomers (gas phase, 298.15 K)

## C17H26FNO (±0.9 kcal/mol)

isomer: relative enthalpy (kcal/mol)
COc1ccccc1N(C)C[C@@](C)(CF)C1CCCC1: 28.6
C[C@@H](c1cc(N)c(CCO)cc1F)C1CCCCCC1: 3.4
CCO[C@@H]1C[C@@H](F)CC[C@H]1[C@@H](CC)c1ccc(N)cc1: 0.0

## C5H8ClN (±0.17 kcal/mol)

C=C(C)[C@@H]1C[N@]1Cl: 1.6
C=C(C)[C@@H]1C[N@@]1Cl: 0.0

## C12H11ClO2 (±0.2 kcal/mol)

O=C(O)C/C=C\C=C/c1ccc(Cl)cc1: 3.6
O=C(O)C/C=C/C=C\c1ccc(Cl)cc1: 2.4
O=C(O)C/C=C\C=C\c1ccc(Cl)cc1: 1.1
O=C(O)C/C=C/C=C/c1ccc(Cl)cc1: 0.0

## C10H11NO4 (±0.2 kcal/mol)

COc1ccc(/C=C\[C@@H](O)[N+](=O)[O-])cc1: 2.0
COc1ccc(/C=C/[C@@H](O)[N+](=O)[O-])cc1: 0.0

## C8H13N5O2S (±0.3 kcal/mol)

COCN[C@@H]1NSC[C@H]1/C=C\c1nnno1: 2.2
COCN[C@@H]1NSC[C@@H]1/C=C\c1nnno1: 0.7
COCN[C@@H]1NSC[C@@H]1/C=C/c1nnno1: 0.1
COCN[C@@H]1NSC[C@H]1/C=C/c1nnno1: 0.0

## C16H29N5O2 (±0.3 kcal/mol)

CC(C)[C@@]1(CC[C@@H](NO)n2ncc(NO)n2)CCC[C@H]2C[C@@H]2C1: 10.3
CC(C)[C@@]1(CC[C@@H](NO)n2ncc(NO)n2)CCC[C@@H]2C[C@H]2C1: 9.8
CC(C)[C@@]1(CC[C@@H](NO)n2ncc(NO)n2)CCC[C@H]2C[C@H]2C1: 0.9
CC(C)[C@@]1(CC[C@@H](NO)n2ncc(NO)n2)CCC[C@@H]2C[C@@H]2C1: 0.0

## C12H12O (±0.2 kcal/mol)

CC#C/C(=C\c1ccco1)C1CC1: 0.1
CC#C/C(=C/c1ccco1)C1CC1: 0.0

## C10H21NSi (±0.2 kcal/mol)

C=C[C@@H](CC)N/C=C\[Si](C)(C)C: 2.0
C=C[C@@H](CC)N/C=C/[Si](C)(C)C: 0.0